Computed isomers (gas phase, 298.15 K)

C10H16N2O (±0.2 kcal/mol):

{"isomer": "CO/C(CC1CCC1)=N/CCC#N", "delta_h_relative_to_the_lowest_isomer_listed_kcal_per_mol": 0.0}
{"isomer": "CO/C(CC1CCC1)=N\\CCC#N", "delta_h_relative_to_the_lowest_isomer_listed_kcal_per_mol": 3.7}

C9H6F3NO2 (±0.2 kcal/mol):

{"isomer": "O=[N+]([O-])/C=C/c1ccc(C(F)(F)F)cc1", "delta_h_relative_to_the_lowest_isomer_listed_kcal_per_mol": 0.0}
{"isomer": "O=[N+]([O-])/C=C\\c1ccc(C(F)(F)F)cc1", "delta_h_relative_to_the_lowest_isomer_listed_kcal_per_mol": 5.2}

C3H7NO3S (±0.18 kcal/mol):

{"isomer": "CS(=O)(=O)C/C=N\\O", "delta_h_relative_to_the_lowest_isomer_listed_kcal_per_mol": 0.0}
{"isomer": "CS(=O)(=O)C/C=N/O", "delta_h_relative_to_the_lowest_isomer_listed_kcal_per_mol": 0.0}

C15H11N7O2 (±1 kcal/mol):

{"isomer": "CC(=O)N/C(=C(/C#N)c1cc[nH]n1)c1ccnc2nc(O)cnc12", "delta_h_relative_to_the_lowest_isomer_listed_kcal_per_mol": 0.0}
{"isomer": "O[C@@H](c1cccnn1)c1ccnc(Oc2ccc3nn[nH]c3c2)n1", "delta_h_relative_to_the_lowest_isomer_listed_kcal_per_mol": 42.9}
{"isomer": "O=[N+]([O-])[C@@H](Nc1cnnc2cc[nH]c12)c1cccc2cncnc12", "delta_h_relative_to_the_lowest_isomer_listed_kcal_per_mol": 77.2}
{"isomer": "Nc1ccc(O)cc1[C@@](O)(C#Cc1nccnn1)c1ccnnn1", "delta_h_relative_to_the_lowest_isomer_listed_kcal_per_mol": 113.1}